Calculated geometry and vibrations of CCO/C=C(/OC)[C@@H]1NN[C@@H](C)[C@H]1NC, C10H21N3O2 (gas phase, Å, at the energy minimum)

36
CCO/C=C(/OC)[C@@H]1NN[C@@H](C)[C@H]1NC C10H21N3O2
H -3.8528 0.8858 0.3831
H 0.8821 2.6395 -3.8364
H -0.3824 -2.2373 -1.9359
H 2.6135 -1.0764 -0.1975
C -1.2392 0.8069 0.9231
C 1.9661 -1.1486 0.6782
C 0.9807 2.5736 -2.7542
H -0.2653 -0.5313 2.2097
H -1.2823 -1.8924 0.3276
H 2.1275 -3.3109 0.7318
H -0.8255 -3.7236 -1.0683
H 0.4840 -0.4136 -0.7167
C -0.0109 0.0421 1.3143
H -0.6114 1.1334 -2.5071
H -4.2568 0.7019 2.1070
N 2.2777 0.0010 1.5739
H -1.1305 2.8211 -2.3715
N 1.1452 0.8830 1.6267
H -2.1818 2.2636 -0.3367
H 1.5416 -2.5913 2.2242
H 0.8587 -3.2206 -1.1564
H 1.7759 1.8683 -2.5201
H 3.2558 -2.4541 1.7834
H 2.3799 -0.3575 2.5158
O -2.3074 0.4540 1.6950
C -0.3199 2.1225 -2.1400
C -0.1645 -2.8594 -1.0574
O -0.1407 2.0643 -0.7294
H -3.4413 2.1784 1.5374
N -0.3101 -2.1452 0.2012
C -1.2892 1.7191 -0.0576
H 1.2638 1.5462 0.8700
C 0.4925 -0.9364 0.2503
C -3.5310 1.0982 1.4053
H 1.2619 3.5516 -2.3691
C 2.2360 -2.4561 1.3962

Vibrational wavenumbers, cm⁻¹: 11, 27, 49, 71, 78, 102, 129, 142, 187, 208, 213, 232, 245, 253, 263, 279, 292, 350, 358, 405, 407, 455, 472, 542, 602, 627, 671, 705, 773, 803, 821, 824, 877, 909, 920, 956, 962, 1004, 1032, 1061, 1081, 1096, 1110, 1124, 1142, 1154, 1168, 1176, 1184, 1186, 1192, 1195, 1234, 1245, 1264, 1281, 1303, 1308, 1344, 1352, 1385, 1388, 1402, 1418, 1424, 1437, 1459, 1464, 1480, 1490, 1492, 1493, 1500, 1502, 1505, 1508, 1518, 1527, 1530, 1540, 1719, 2963, 2965, 3000, 3014, 3038, 3039, 3042, 3045, 3051, 3075, 3079, 3115, 3123, 3131, 3132, 3137, 3158, 3177, 3495, 3512, 3520
Zero-point energy: 200.8 kcal/mol
Entropy at 298.15 K (vibrations below 60 cm^-1 counted as 60): 551.9 J/(mol K)
Rotational constants (GHz): 0.617, 0.456, 0.372